Conformers, computed (isolated molecules, atoms numbered as in the SMILES, hydrogens last, machine-learned potential, ±0.4 kJ/mol)

CS(=O)(=O)COC(=O)/C=C\c1ccccc1:

conformer	shape	energy above the lowest (kJ/mol)
1	C1-S2-C5-O6 -57°; S2-C5-O6-C7 -120°; C5-O6-C7-O8 -2°; O6-C7-C9-C10 -40°; C9-C10-C11-C12 143°	0.00
2	C1-S2-C5-O6 104°; S2-C5-O6-C7 -77°; C5-O6-C7-O8 -2°; O6-C7-C9-C10 -19°; C9-C10-C11-C12 -41°	2.06
3	C1-S2-C5-O6 -105°; S2-C5-O6-C7 74°; C5-O6-C7-O8 4°; O6-C7-C9-C10 146°; C9-C10-C11-C12 141°	3.15
4	C1-S2-C5-O6 57°; S2-C5-O6-C7 171°; C5-O6-C7-O8 -5°; O6-C7-C9-C10 -44°; C9-C10-C11-C12 -45°	5.20

CS(=O)(=O)COC(=O)/C=C\c1cccs1:

conformer	shape	energy above the lowest (kJ/mol)
1	C1-S2-C5-O6 -66°; S2-C5-O6-C7 99°; C5-O6-C7-O8 -2°; O6-C7-C9-C10 -180°; C9-C10-C11-C12 3°	0.00
2	C1-S2-C5-O6 -100°; S2-C5-O6-C7 81°; C5-O6-C7-O8 1°; O6-C7-C9-C10 21°; C9-C10-C11-C12 28°	4.22
3	C1-S2-C5-O6 -55°; S2-C5-O6-C7 -117°; C5-O6-C7-O8 -3°; O6-C7-C9-C10 -46°; C9-C10-C11-C12 -38°	4.94
4	C1-S2-C5-O6 -65°; S2-C5-O6-C7 -90°; C5-O6-C7-O8 -10°; O6-C7-C9-C10 -152°; C9-C10-C11-C12 19°	6.40

C[S@](=O)/C=C/C(=O)OCC=O:

conformer	shape	energy above the lowest (kJ/mol)
1	C1-S2-C4-C5 121°; C4-C5-C6-O7 2°; C5-C6-O8-C9 175°; C6-O8-C9-C10 -74°; O8-C9-C10-O11 0°	0.00
2	C1-S2-C4-C5 120°; C4-C5-C6-O7 0°; C5-C6-O8-C9 179°; C6-O8-C9-C10 69°; O8-C9-C10-O11 -174°	0.38
3	C1-S2-C4-C5 120°; C4-C5-C6-O7 1°; C5-C6-O8-C9 180°; C6-O8-C9-C10 -179°; O8-C9-C10-O11 -179°	3.52
4	C1-S2-C4-C5 -115°; C4-C5-C6-O7 1°; C5-C6-O8-C9 174°; C6-O8-C9-C10 -74°; O8-C9-C10-O11 0°	9.63

19
C[S@](=O)/C=C/C(=O)OCC=O conformer 1, 0.00 kJ/mol
C -3.735 1.053 -0.768
S -3.052 -0.584 -0.460
O -3.225 -0.867 0.979
C -1.365 -0.108 -0.712
C -0.486 -0.269 0.273
C 0.937 0.060 0.047
O 1.403 0.517 -0.965
O 1.666 -0.202 1.152
C 3.057 -0.013 0.987
C 3.685 -1.115 0.167
O 3.075 -2.045 -0.288
H -4.814 0.963 -0.666
H -3.335 1.738 -0.025
H -3.478 1.367 -1.778
H -1.080 0.238 -1.698
H -0.796 -0.647 1.238
H 3.492 -0.022 1.985
H 3.275 0.944 0.511
H 4.774 -1.006 0.022

19
C[S@](=O)/C=C/C(=O)OCC=O conformer 2, 0.38 kJ/mol
C 1.294 3.564 0.468
S 2.313 2.109 0.762
O 3.006 1.793 -0.503
C 0.952 0.985 0.917
C 0.852 -0.038 0.071
C -0.245 -1.016 0.231
O -1.100 -0.984 1.081
O -0.179 -1.974 -0.713
C -1.198 -2.968 -0.599
C -2.566 -2.407 -0.923
O -3.570 -3.056 -0.791
H 1.980 4.396 0.334
H 0.709 3.398 -0.433
H 0.655 3.738 1.332
H 0.270 1.126 1.747
H 1.563 -0.162 -0.735
H -1.215 -3.398 0.400
H -0.942 -3.732 -1.328
H -2.580 -1.376 -1.317

19
C[S@](=O)/C=C/C(=O)OCC=O conformer 3, 3.52 kJ/mol
C 3.091 0.467 2.494
S 2.483 -1.076 1.796
O 3.160 -1.270 0.497
C 0.852 -0.474 1.460
C 0.401 -0.478 0.208
C -0.982 -0.035 -0.075
O -1.775 0.358 0.741
O -1.253 -0.127 -1.390
C -2.574 0.275 -1.753
C -2.711 0.076 -3.241
O -3.726 0.349 -3.828
H 4.124 0.292 2.780
H 2.497 0.726 3.369
H 3.029 1.239 1.730
H 0.236 -0.179 2.301
H 1.034 -0.801 -0.607
H -2.743 1.320 -1.497
H -3.315 -0.325 -1.226
H -1.827 -0.336 -3.756

19
C[S@](=O)/C=C/C(=O)OCC=O conformer 4, 9.63 kJ/mol
C -2.895 2.303 0.102
S -1.504 2.650 -0.983
O -2.064 2.859 -2.335
C -0.863 0.994 -0.940
C 0.329 0.738 -0.403
C 0.848 -0.647 -0.373
O 0.289 -1.617 -0.812
O 2.064 -0.682 0.213
C 2.577 -1.987 0.402
C 1.880 -2.701 1.536
O 1.001 -2.212 2.194
H -2.525 2.010 1.083
H -3.498 1.515 -0.346
H -3.471 3.223 0.170
H -1.469 0.225 -1.408
H 0.940 1.516 0.034
H 3.632 -1.875 0.644
H 2.480 -2.587 -0.504
H 2.249 -3.724 1.727